Calculated tautomeric equilibria (isolated molecules, 298.15 K, from a machine-learned potential, ±2 kJ/mol)

tautomer A: tautomer B, ΔH (A to B) (kJ/mol), ΔG (A to B) (kJ/mol), B at equilibrium (%)
- OCCNC(O)=Cc1ccccc1: O=C(Cc1ccccc1)NCCO, -95, -96, >99
- OCCN=C(O)Cc1ccccc1: O=C(Cc1ccccc1)NCCO, -62, -62, >99
- OC(=Cc1ccccc1)NCCc1ccccc1: O=C(Cc1ccccc1)NCCc1ccccc1, -95, -95, >99
- OC(Cc1ccccc1)=NCCc1ccccc1: O=C(Cc1ccccc1)NCCc1ccccc1, -70, -69, >99
- OC(Cc1ccccc1)=NCCl: O=C(Cc1ccccc1)NCCl, -60, -62, >99
- OC(=Cc1ccccc1)NCCl: O=C(Cc1ccccc1)NCCl, -84, -85, >99